Calculated bond strengths (isolated molecules, 298.15 K, some bonds left out, from a machine-learned potential, ±0.02 eV)

CS(=O)(=O)CSCC=O

bond: radicals formed, bond dissociation enthalpy (eV)
C-H: [CH2]S(=O)(=O)CSCC=O + [H] (hydrogen atom), 4.538
C-H: CS(=O)(=O)[CH]SCC=O + [H] (hydrogen atom), 4.127
C-H: CS(=O)(=O)CSC[C]=O + [H] (hydrogen atom), 3.856
C-H: CS(=O)(=O)CS[CH]C=O + [H] (hydrogen atom), 3.724
C-S: [CH2]S(C)(=O)=O + O=CC[S], 3.358
C-C: [CH2]SCS(C)(=O)=O + [CH]=O (formyl radical), 3.357
C-S: [CH3] (methyl radical) + O=CCSC[S](=O)=O, 3.162
C-S: CS(=O)(=O)C[S] + [CH2]C=O, 2.992
C-S: C[S](=O)=O + [CH2]SCC=O, 2.809

CCC1(C(F)(F)F)CC(Cl)C(C)CN1

C-F: CCC1([C](F)F)CC(Cl)C(C)CN1 + [F] (fluorine atom), 5.419
C-H: [CH2]C1CNC(CC)(C(F)(F)F)CC1Cl + [H] (hydrogen atom), 4.430
C-H: [CH2]CC1(C(F)(F)F)CC(Cl)C(C)CN1 + [H] (hydrogen atom), 4.398
C-H: C[CH]C1(C(F)(F)F)CC(Cl)C(C)CN1 + [H] (hydrogen atom), 4.278
N-H: CCC1(C(F)(F)F)CC(Cl)C(C)C[N]1 + [H] (hydrogen atom), 4.245
C-H: CCC1(C(F)(F)F)C[C](Cl)C(C)CN1 + [H] (hydrogen atom), 4.220
C-H: CCC1(C(F)(F)F)CC(Cl)C(C)[CH]N1 + [H] (hydrogen atom), 3.992
C-C: [CH3] (methyl radical) + [CH2]C1(C(F)(F)F)CC(Cl)C(C)CN1, 3.899
C-C: CC[C]1CC(Cl)C(C)CN1 + F[C](F)F, 3.866
C-Cl: CCC1(C(F)(F)F)C[CH]C(C)CN1 + [Cl] (chlorine atom), 3.719
C-C: [CH2]C (ethyl radical) + CC1CN[C](C(F)(F)F)CC1Cl, 3.405

CSc1cccc(C(F)(F)F)c1

C-F: CSc1cccc([C](F)F)c1 + [F] (fluorine atom), 5.168
C-H: CSc1cc[c]c(C(F)(F)F)c1 + [H] (hydrogen atom), 4.982
C-H: CSc1[c]ccc(C(F)(F)F)c1 + [H] (hydrogen atom), 4.929
C-H: CSc1[c]c(C(F)(F)F)ccc1 + [H] (hydrogen atom), 4.921
C-H: CSc1c[c]cc(C(F)(F)F)c1 + [H] (hydrogen atom), 4.911
C-C: CSc1c[c]ccc1 + F[C](F)F, 4.786
C-H: [CH2]Sc1cccc(C(F)(F)F)c1 + [H] (hydrogen atom), 4.098
C-S: C[S] + FC(F)(F)c1c[c]ccc1, 3.771
C-S: [CH3] (methyl radical) + FC(F)(F)c1cccc([S])c1, 2.983

C=CC(C)CN

C-H: [CH]=CC(C)CN + [H] (hydrogen atom), 4.812
C-H: C=[C]C(C)CN + [H] (hydrogen atom), 4.674
C-H: [CH2]C(C=C)CN + [H] (hydrogen atom), 4.417
N-H: C=CC(C)C[NH] + [H] (hydrogen atom), 4.352
C-C: [CH]=C (vinyl radical) + C[CH]CN, 4.344
C-H: C=CC(C)[CH]N + [H] (hydrogen atom), 3.975
C-N: [CH2]C(C)C=C + [NH2] (amino radical), 3.759
C-H: C=C[C](C)CN + [H] (hydrogen atom), 3.677
C-C: C=C[CH]CN + [CH3] (methyl radical), 3.305
C-C: C=C[CH]C + [CH2]N, 2.914